**Calculated isomers (gas phase, 298.15 K)**

C11H11NO4 (±1.1 kJ/mol)

isomer	ΔH relative to the lowest isomer listed (kJ/mol)
COC(=O)[C@H](O)/C=C\C(=O)c1ccncc1	3.8
COC(=O)[C@H](O)/C=C/C(=O)c1ccncc1	0.0

C11H10F3NO2 (±1.1 kJ/mol)

isomer	ΔH relative to the lowest isomer listed (kJ/mol)
NCC(=O)/C=C(/O)c1ccc(C(F)(F)F)cc1	55.4
NCC(=O)/C=C(\O)c1ccc(C(F)(F)F)cc1	0.0

C11H11N3 (±3 kJ/mol)

isomer	ΔH relative to the lowest isomer listed (kJ/mol)
C#CCC[C@](N)(C#N)c1ccncc1	187.7
Cc1ccc(CC(N)(C#N)C#N)cc1	41.0
N#CCC[C@H](N)c1ccc(C#N)cc1	10.2
C[C@](N)(C#N)Cc1ccc(C#N)cc1	0.0

C15H22FN3O2 (±1.3 kJ/mol)

isomer	ΔH relative to the lowest isomer listed (kJ/mol)
C=C(/C=N\O)c1cc(C[C@H](C)[C@H](F)[C@@H](CN)N2CC2)co1	17.0
C=C(/C=N/O)c1cc(C[C@H](C)[C@@H](F)[C@@H](CN)N2CC2)co1	12.1
C=C(/C=N/O)c1cc(C[C@H](C)[C@@H](F)[C@H](CN)N2CC2)co1	8.7
C=C(/C=N/O)c1cc(C[C@H](C)[C@H](F)[C@H](CN)N2CC2)co1	0.0

CH2OS (±0.7 kJ/mol)

isomer	ΔH relative to the lowest isomer listed (kJ/mol)
OC=S	13.3
O=CS	0.0

C9H8N2O (±2 kJ/mol)

isomer	ΔH relative to the lowest isomer listed (kJ/mol)
C[C@H](N=O)c1ccc(C#N)cc1	269.9
N#C[C@H]1N[C@@H]1Oc1ccccc1	218.5
C#Cc1cnc(N)c(C(C)=O)c1	153.2
N#Cc1ccc(CC(=N)O)cc1	41.8
CC(=O)Nc1ccccc1C#N	0.0

C5H10N5O2P (±2 kJ/mol)

isomer	ΔH relative to the lowest isomer listed (kJ/mol)
COc1nnn([P@](C)C/C=N\O)n1	225.3
C[P@](CCN)n1nnc(C(=O)O)n1	0.0

C9H12OS (±0.9 kJ/mol)

isomer	ΔH relative to the lowest isomer listed (kJ/mol)
C#CC/C=C\CO[C@H](S)C=C	5.2
C#CC/C=C/CO[C@H](S)C=C	0.0